**Computed proton affinities (isolated molecules, 298.15 K, ±2 kJ/mol)**

CN=Cc1ccc(C(F)(F)F)cc1

ion formed                  atom  proton affinity (kJ/mol)
C[NH+]=Cc1ccc(C(F)(F)F)cc1  N     923

O=C(NCF)OCCc1ccccc1

ion formed               atom  proton affinity (kJ/mol)
[OH+]=C(NCF)OCCc1ccccc1  O     874
O=C(NCF)[OH+]CCc1ccccc1  O     774

CC(C)(C)CS(=O)(=O)NCCc1ccccc1

ion formed                         atom  proton affinity (kJ/mol)
CC(C)(C)CS(=O)(=[OH+])NCCc1ccccc1  O     869

CC(=O)OC1CC(C(C)(C)C)CO1

ion formed                    atom  proton affinity (kJ/mol)
CC(=[OH+])OC1CC(C(C)(C)C)CO1  O     882